Conformers, computed (isolated molecules, atoms numbered as in the SMILES, hydrogens last, ±0.4 kJ/mol)

**O=Cc1ccc(C2CC2)o1**

conformer: shape, relative energy (kJ/mol)
1: O1-C2-C3-C4 0°; C5-C6-C7-C8 144°, 0.00
2: O1-C2-C3-C4 0°; C5-C6-C7-C8 -34°, 4.90
3: O1-C2-C3-C4 -178°; C5-C6-C7-C8 140°, 9.50

**O=Cc1ccc(CCl)o1**

1: O1-C2-C3-C4 0°; C5-C6-C7-Cl8 -103°, 0.00
2: O1-C2-C3-C4 -179°; C5-C6-C7-Cl8 -53°, 6.66

**O=Cc1ccc(Cc2ccccc2)o1**

1: O1-C2-C3-C4 1°; C5-C6-C7-C8 2°; C6-C7-C8-C9 -91°, 0.00
2: O1-C2-C3-C4 -179°; C5-C6-C7-C8 4°; C6-C7-C8-C9 -91°, 1.01
3: O1-C2-C3-C4 0°; C5-C6-C7-C8 113°; C6-C7-C8-C9 114°, 2.49
4: O1-C2-C3-C4 -1°; C5-C6-C7-C8 109°; C6-C7-C8-C9 -95°, 2.78

**O=Cc1ccc(OC(F)(F)F)o1**

1: O1-C2-C3-C4 0°; C5-C6-O7-C8 0°; C6-O7-C8-F9 -61°, 0.00
2: O1-C2-C3-C4 0°; C5-C6-O7-C8 -179°; C6-O7-C8-F9 180°, 5.55

**O=Cc1ccc(OP(=O)(O)O)o1**

1: O1-C2-C3-C4 -180°; C5-C6-O7-P8 142°; C6-O7-P8-O9 -56°; O7-P8-O10-H16 111°; O7-P8-O11-H17 -72°, 0.00
2: O1-C2-C3-C4 -1°; C5-C6-O7-P8 32°; C6-O7-P8-O9 -52°; O7-P8-O10-H16 -146°; O7-P8-O11-H17 99°, 0.90
3: O1-C2-C3-C4 0°; C5-C6-O7-P8 39°; C6-O7-P8-O9 -53°; O7-P8-O10-H16 -144°; O7-P8-O11-H17 100°, 0.90
4: O1-C2-C3-C4 180°; C5-C6-O7-P8 140°; C6-O7-P8-O9 -53°; O7-P8-O10-H16 -76°; O7-P8-O11-H17 -72°, 3.97
5: O1-C2-C3-C4 -1°; C5-C6-O7-P8 26°; C6-O7-P8-O9 -46°; O7-P8-O10-H16 55°; O7-P8-O11-H17 97°, 5.44

**O=Cc1ccc(P(=O)(O)O)o1**

1: O1-C2-C3-C4 0°; C5-C6-P7-O8 0°; C6-P7-O9-H15 172°; C6-P7-O10-H16 100°, 0.00
2: O1-C2-C3-C4 0°; C5-C6-P7-O8 -1°; C6-P7-O9-H15 -99°; C6-P7-O10-H16 83°, 0.64
3: O1-C2-C3-C4 -1°; C5-C6-P7-O8 -121°; C6-P7-O9-H15 147°; C6-P7-O10-H16 -120°, 2.55
4: O1-C2-C3-C4 -180°; C5-C6-P7-O8 1°; C6-P7-O9-H15 -87°; C6-P7-O10-H16 136°, 5.25
5: O1-C2-C3-C4 -1°; C5-C6-P7-O8 -113°; C6-P7-O9-H15 -136°; C6-P7-O10-H16 -58°, 9.82